**Geometry (calculated, gas phase, Å, at the energy minimum)**

C[C@@]1(C(F)F)CCC[C@@H]2CCC[C@]2(C(N)=O)C1, C13H21F2NO:

Rotational constants (GHz): 0.744, 0.364, 0.323

38
C[C@@]1(C(F)F)CCC[C@@H]2CCC[C@]2(C(N)=O)C1
H -1.473 -0.426 -2.709
H 1.276 -1.481 -2.088
H 2.607 0.645 1.879
C -0.981 2.653 0.868
H -2.635 0.631 0.419
H -1.605 3.022 -1.173
H 0.323 -2.389 2.015
H -0.359 0.272 2.305
C 0.739 -1.645 -0.002
H 2.023 -2.847 -1.266
C 0.472 0.855 1.900
H -1.270 -1.475 -0.755
H 2.800 -1.331 0.468
H -2.946 3.049 -0.026
H 0.916 1.944 0.112
H -0.302 0.259 -3.768
C 0.574 -2.757 1.020
C -1.999 2.566 -0.262
H -1.124 -1.006 0.903
F 1.707 -3.501 1.131
H -1.490 2.463 1.817
C 1.735 -0.004 1.774
H 0.658 1.640 2.636
H -2.672 0.767 -1.338
H 1.787 -0.708 2.607
H -0.497 3.625 0.946
N -0.743 0.241 -2.866
H 2.035 0.009 -0.349
C -0.050 0.794 -1.831
C 1.889 -0.730 0.439
O 0.966 1.433 -2.038
C -0.627 -0.923 -0.066
C 1.107 -2.264 -1.352
C 0.038 1.523 0.600
C -2.122 1.062 -0.446
H 0.315 -2.919 -1.714
C -0.655 0.571 -0.433
F -0.417 -3.617 0.643

C[C@@]1(C(F)F)CCC[C@H]2CCC[C@@]2(C(N)=O)C1, C13H21F2NO:

Rotational constants (GHz): 0.701, 0.433, 0.347

38
C[C@@]1(C(F)F)CCC[C@H]2CCC[C@@]2(C(N)=O)C1
H 1.950 2.712 1.579
H -1.357 -2.656 -2.710
H -1.490 -1.348 0.597
H -1.800 0.128 -0.268
H 1.611 -1.339 -0.786
H 0.616 1.549 -3.146
C 0.883 -0.792 1.697
H 1.646 0.537 -2.169
H -1.359 0.338 2.714
C -0.850 0.974 1.991
H -0.723 -1.779 2.527
H 0.407 3.305 0.983
H 0.923 2.783 -1.198
H -2.558 -1.695 -1.843
C -1.604 -2.213 -1.747
C 0.923 2.422 1.367
H 0.827 -2.386 2.922
C 0.184 1.906 2.602
F 0.626 -2.961 -0.208
N 0.266 -1.625 2.583
C -1.003 -0.567 0.007
C 0.633 0.942 -2.238
H 0.856 1.340 3.249
C 0.853 1.295 0.302
C -0.380 -0.178 -2.432
H -1.368 0.270 -2.577
O 2.093 -0.811 1.567
H -0.257 2.704 3.197
C -0.528 -1.215 -1.311
C 0.783 -1.958 -1.123
F 1.158 -2.558 -2.289
H -1.611 1.558 1.466
C 0.379 1.849 -1.038
C -0.036 0.190 0.938
H 1.849 0.878 0.156
H -1.719 -3.014 -1.018
H -0.145 -0.712 -3.355
H -0.681 2.126 -0.990

C[C@@]1(C(F)F)CCC[C@H]2CCC[C@]2(C(N)=O)C1, C13H21F2NO:

Rotational constants (GHz): 0.783, 0.347, 0.323

38
C[C@@]1(C(F)F)CCC[C@H]2CCC[C@]2(C(N)=O)C1
H -2.820 -1.464 -1.104
H 0.752 2.687 -0.426
H 0.931 -2.290 -1.425
C -0.181 1.242 1.711
C -1.923 -2.058 -0.935
H -0.885 1.732 1.036
C 2.238 0.772 1.997
H -0.006 1.945 2.527
H -2.325 -1.493 1.736
H -2.477 0.022 0.857
F 2.379 1.779 2.899
H 0.934 1.128 -2.570
H 2.001 0.161 -0.775
C -1.016 -1.344 0.077
H -2.234 -3.031 -0.557
H 2.478 2.398 -0.162
C -0.844 -0.026 2.253
C 0.272 -1.546 -1.879
C 1.213 -0.072 -0.054
O -1.908 1.028 -1.237
H -0.097 -0.741 2.614
N -0.052 1.284 -2.474
C -0.063 -0.496 -0.796
C -1.757 -0.703 1.237
C -1.085 -2.169 -2.229
C -0.770 0.674 -1.487
H 1.515 3.221 1.068
H 2.043 -0.145 2.554
H -1.555 -1.605 -3.035
C 1.501 2.431 0.319
C 1.159 1.088 0.970
H -0.978 -3.196 -2.574
H 0.787 -1.131 -2.743
H 1.557 -0.979 0.454
H -0.441 2.122 -2.866
H -1.440 0.247 3.125
H -0.351 -2.103 0.510
F 3.452 0.629 1.389

C[C@@]1(C(F)F)NCO[C@@H](N)[C@@H]1N, C6H13F2N3O:

Rotational constants (GHz): 1.286, 0.830, 0.730

25
C[C@@]1(C(F)F)NCO[C@@H](N)[C@@H]1N
H 2.124 -1.102 1.294
H 1.523 2.366 0.166
N 1.461 0.112 -0.944
O -0.492 -0.898 -1.887
H 1.995 -0.747 -0.904
C 0.827 0.329 0.362
C 1.827 -0.063 1.442
H -1.933 -2.456 -0.604
H -2.988 -1.489 -1.383
H -1.480 0.802 1.694
H -0.099 -1.546 0.634
F -0.413 2.279 -0.294
N -2.344 -1.529 -0.605
H 1.375 0.031 2.425
C -1.310 -0.554 -0.767
C 0.549 0.049 -2.058
H -2.063 -0.714 1.705
H 1.099 -0.257 -2.942
H 0.117 1.037 -2.224
C -0.458 -0.517 0.509
C 0.623 1.840 0.480
H 2.719 0.561 1.388
N -1.208 -0.172 1.706
F 0.323 2.218 1.750
H -1.775 0.419 -0.945

C[C@@]1(C(F)F)NCO[C@H](N)[C@@H]1N, C6H13F2N3O:

Rotational constants (GHz): 1.575, 0.719, 0.614

25
C[C@@]1(C(F)F)NCO[C@H](N)[C@@H]1N
F -2.894 -0.697 1.461
O 0.742 0.897 -1.637
H -1.690 -0.162 -1.259
H 0.411 -1.500 -1.646
H -0.345 2.340 -0.648
C -1.712 -1.184 1.007
H -1.681 1.353 1.930
H 1.166 -2.461 -0.556
H -0.298 0.473 2.601
N 0.414 -1.798 -0.678
H 1.568 1.296 0.207
H -0.041 1.792 1.465
C -0.517 1.469 -1.286
N 2.731 -0.048 -0.806
F -1.140 -1.858 2.042
H -0.971 1.793 -2.217
C 0.592 -0.642 0.203
H 1.094 -0.971 1.112
C -0.790 -0.050 0.570
H -1.913 -1.896 0.212
C 1.438 0.445 -0.466
N -1.406 0.565 -0.612
C -0.693 0.958 1.710
H 3.281 0.684 -1.232
H 2.654 -0.800 -1.479

C[C@@]1(C(F)F)NCO[C@H](N)[C@H]1N, C6H13F2N3O:

Rotational constants (GHz): 1.441, 0.721, 0.637

25
C[C@@]1(C(F)F)NCO[C@H](N)[C@H]1N
C 0.087 -1.213 -1.028
H -3.060 -0.527 -0.529
H 1.295 1.275 2.095
F -0.398 2.299 2.355
N -1.600 0.435 0.571
H 2.218 0.405 -0.740
H 1.139 2.278 -0.209
H 0.549 -3.090 -0.499
H -0.008 1.651 -1.392
H -1.826 -0.135 1.377
C 0.663 -0.511 0.207
C -2.014 -0.249 -0.618
H -0.568 2.728 -0.111
H 0.484 -2.867 -2.110
C 0.220 1.149 1.992
C 0.119 1.920 -0.345
H 2.593 -1.024 -0.092
F -0.183 0.195 2.883
O -1.305 -1.459 -0.861
H 0.233 -0.579 -1.914
C -0.169 0.738 0.578
N 2.075 -0.172 0.080
N 0.783 -2.444 -1.243
H -1.893 0.417 -1.478
H 0.565 -1.222 1.033